Reaction enthalpies from bond strengths, computed (gas phase, 298.15 K, bond dissociation enthalpies in kJ/mol, from a machine-learned potential, ±2 kJ/mol)

NC(=O)COC(=O)C(O)C(N)=O + water, O → hydrogen peroxide, OO + NC(=O)COC(=O)CC(N)=O; broken O-C in NC(=O)COC(=O)C(O)C(N)=O 385, O-H in water, O 496; formed O-O in hydrogen peroxide, OO 210, C-H in NC(=O)COC(=O)CC(N)=O 396; ΔH 881 - 606 = 275 kJ/mol